Tautomers, calculated (isolated molecules, 298.15 K, from a machine-learned potential, ±2 kJ/mol)

tautomer A: tautomer B | ΔH (A to B) (kJ/mol) | ΔG (A to B) (kJ/mol) | B at equilibrium (%)
CC(C)(C)CNC(=O)OCC(=O)O: CC(C)(C)CN=C(O)OCC(=O)O | 83.5 | 86.0 | <1
CC(C)(C)CNC(=O)OCC(=O)O: CC(C)(C)CN=C(O)OC=C(O)O | 199.1 | 195.1 | <1
CC(C)(C)CNC(=O)OCC(=O)O: CC(C)(C)CNC(=O)OC=C(O)O | 101.6 | 102.9 | <1
CC(C)(C)CNC(=O)OCC(C)(C)C: CC(C)(C)CN=C(O)OCC(C)(C)C | 81.8 | 82.0 | <1